Enthalpies of isomers (computed, gas phase, 298.15 K)

**C5H9BrNO2P (±0.8 kJ/mol)**

isomer: ΔH relative to the lowest isomer listed (kJ/mol)
- CP(C)/C=N/OC(=O)CBr: 0.0
- CP(C)/C=N\OC(=O)CBr: 2.2

**C9H14Cl2FNO3 (±1.1 kJ/mol)**

- COC(=O)C[C@]1(NO)[C@@H](Cl)C[C@@H](F)C[C@H]1Cl: 0.0
- COC(=O)C[C@@]1(NO)[C@H](Cl)C[C@H](F)C[C@H]1Cl: 2.1
- COC(=O)C[C@]1(NO)[C@@H](Cl)C[C@H](F)C[C@H]1Cl: 2.7
- COC(=O)C[C@@]1(NO)[C@H](Cl)C[C@@H](F)C[C@H]1Cl: 4.4

**C12H13FO2 (±1 kJ/mol)**

- O=CC[C@H](C[C@H]1CO1)c1ccc(F)cc1: 0.0
- O=CC[C@H](C[C@@H]1CO1)c1ccc(F)cc1: 0.1

**C7H12N2 (±0.8 kJ/mol)**

- C=C/N=C/C=C/N(C)C: 0.0
- C=C/N=C\C=C\N(C)C: 14.6
- C=C/N=C/C=C\N(C)C: 22.6
- C=C/N=C\C=C/N(C)C: 37.3

**C10H8Cl2O2 (±3 kJ/mol)**

- O=C(Cl)CCC(=O)c1ccc(Cl)cc1: 0.0
- O=C1OC[C@H](Cl)[C@H]1c1ccc(Cl)cc1: 2.4
- O=C1OC[C@H](c2ccc(Cl)cc2)[C@H]1Cl: 12.7
- O=C(CCl)CC(=O)c1ccc(Cl)cc1: 42.5
- O=C(/C=C/c1ccc(Cl)cc1)OCCl: 51.1
- O=C(/C=C/Cl)OCc1ccc(Cl)cc1: 62.9
- O=C(Cl)/C=C/[C@H](O)c1ccc(Cl)cc1: 72.9

**C8H21O2PSi (±0.9 kJ/mol)**

- CP(C)[C@H](O)[C@@H](O)C[Si](C)(C)C: 0.0
- CP(C)[C@H](O)[C@H](O)C[Si](C)(C)C: 1.4

**C12H13F3N2O4S2 (±1.4 kJ/mol)**

- Nc1ncc(C#C[C@]2(OC(F)(F)F)OCS[C@@H](CCO)[C@H]2O)s1: 0.0
- Nc1ncc(C#C[C@]2(OC(F)(F)F)OCS[C@H](CCO)[C@H]2O)s1: 2.4
- Nc1ncc(C#C[C@]2(OC(F)(F)F)OCS[C@H](CCO)[C@@H]2O)s1: 2.5
- Nc1ncc(C#C[C@]2(OC(F)(F)F)OCS[C@@H](CCO)[C@@H]2O)s1: 3.9

**C11H18O (±2 kJ/mol)**

- C1CC[C@H]2[C@@H](C1)[C@H]1CCCO[C@@H]21: 0.0
- C=C(C)/C=C/[C@H](C=O)C(C)(C)C: 3.8